Vibrations (calculated, isolated molecules, harmonic):

**CC(=O)Oc1cccc(NCC(=O)O)c1, C10H11NO4**

Harmonic vibrations (cm^-1): 22, 48, 50, 52, 72, 92, 122, 145, 219, 247, 272, 322, 334, 408, 455, 487, 535, 536, 562, 587, 600, 610, 652, 664, 688, 700, 774, 795, 848, 877, 909, 932, 980, 993, 1015, 1034, 1039, 1070, 1096, 1156, 1176, 1190, 1211, 1250, 1253, 1286, 1323, 1333, 1363, 1409, 1422, 1480, 1482, 1488, 1503, 1519, 1555, 1644, 1666, 1820, 1824, 2987, 3062, 3066, 3142, 3180, 3183, 3200, 3218, 3220, 3589, 3774
Zero-point energy: 5.506 eV
Entropy at 298.15 K (vibrations below 60 cm^-1 counted as 60): 513.7 J/(mol K)
Rotational constants (GHz): 0.940, 0.306, 0.240

**CC(=O)Oc1cccc(NCC(F)(F)F)c1, C10H10F3NO2**

Harmonic vibrations (cm^-1): 25, 42, 43, 49, 70, 91, 94, 179, 198, 259, 273, 299, 329, 371, 395, 433, 467, 511, 536, 537, 561, 582, 602, 614, 680, 687, 697, 756, 788, 846, 858, 875, 918, 952, 978, 1002, 1016, 1039, 1070, 1097, 1131, 1178, 1195, 1205, 1210, 1252, 1291, 1307, 1329, 1349, 1361, 1409, 1439, 1472, 1481, 1484, 1487, 1519, 1557, 1650, 1665, 1820, 3063, 3067, 3123, 3143, 3176, 3184, 3200, 3220, 3235, 3647
Zero-point energy: 5.249 eV
Entropy at 298.15 K (vibrations below 60 cm^-1 counted as 60): 524.4 J/(mol K)
Rotational constants (GHz): 0.730, 0.320, 0.242